Relaxed molecules, computed positions (Å). Atoms in the order of the SMILES, hydrogens last

{"atoms": ["N", "C", "C", "C", "C", "C", "C", "C", "C", "C", "C", "C", "C", "O", "O", "C", "C", "H", "H", "H", "H", "H", "H", "H", "H", "H", "H", "H", "H", "H"],
 "positions": [[-3.577, 3.381, 3.784], [-3.012, 2.685, 3.051], [-2.311, 1.825, 2.141], [-2.218, 0.459, 2.405], [-1.542, -0.368, 1.518], [-0.954, 0.15, 0.364], [-0.187, -0.748, -0.58], [-0.485, -0.424, -2.021], [0.439, -0.359, -2.98], [1.893, -0.643, -2.745], [2.116, -1.349, -1.415], [1.319, -0.651, -0.306], [1.666, -1.284, 1.016], [1.115, -2.239, 1.5], [2.723, -0.685, 1.597], [-1.053, 1.521, 0.115], [-1.725, 2.358, 0.992], [-2.674, 0.053, 3.296], [-1.459, -1.427, 1.725], [-0.49, -1.779, -0.374], [-1.524, -0.231, -2.263], [0.135, -0.101, -3.987], [2.282, -1.256, -3.56], [2.459, 0.293, -2.772], [1.776, -2.385, -1.483], [3.175, -1.363, -1.161], [1.617, 0.399, -0.269], [2.906, -1.179, 2.407], [-0.606, 1.933, -0.781], [-1.803, 3.416, 0.793]]}

Bonds of each atom but hydrogen, with their lengths:
N1: C2 1.158
C2: N1 1.158, C3 1.435
C3: C2 1.435, C4 1.394, C17 1.396
C4: C3 1.394, C5 1.388, H18 1.080
C5: C4 1.388, C6 1.395, H19 1.082
C6: C5 1.395, C7 1.512, C16 1.397
C7: C6 1.512, C8 1.507, C12 1.534, H20 1.094
C8: C7 1.507, C9 1.333, H21 1.084
C9: C8 1.333, C10 1.500, H22 1.083
C10: C9 1.500, C11 1.522, H23 1.091, H24 1.094
C11: C10 1.522, C12 1.534, H25 1.092, H26 1.089
C12: C7 1.534, C11 1.534, C13 1.506, H27 1.092
C13: C12 1.506, O14 1.204, O15 1.347
O14: C13 1.204
O15: C13 1.347, H28 0.966
C16: C6 1.397, C17 1.386, H29 1.083
C17: C3 1.396, C16 1.386, H30 1.079

Double bonds: C8=C9, C13=O14
Triple bond: N1#C2
Aromatic bonds: C3:C4, C3:C17, C4:C5, C5:C6, C6:C16, C16:C17

SMILES: N#Cc1ccc([C@H]2C=CCC[C@@H]2C(=O)O)cc1

---

{"atoms": ["C", "C", "C", "C", "C", "N", "C", "C", "C", "C", "C", "C", "C", "H", "H", "H", "H", "H", "H", "H", "H", "H", "H", "H", "H", "H"],
 "positions": [[-3.409, -0.566, -1.135], [-2.317, -0.613, -1.643], [-0.982, -0.636, -2.238], [-0.235, 0.691, -2.043], [-0.073, 1.053, -0.591], [-0.535, 2.17, -0.191], [-0.382, 2.569, 1.197], [0.613, 0.034, 0.263], [1.964, -0.254, 0.065], [2.602, -1.211, 0.846], [1.888, -1.902, 1.82], [0.537, -1.63, 2.011], [-0.097, -0.666, 1.238], [-4.376, -0.526, -0.7], [-1.067, -0.848, -3.304], [-0.41, -1.451, -1.793], [0.752, 0.591, -2.502], [-0.765, 1.506, -2.532], [-0.04, 3.602, 1.215], [-1.362, 2.546, 1.675], [0.307, 1.951, 1.776], [2.521, 0.282, -0.694], [3.652, -1.418, 0.694], [2.382, -2.65, 2.425], [-0.022, -2.17, 2.763], [-1.15, -0.456, 1.378]]}

Bonds of each atom but hydrogen, with their lengths:
C1: C2 1.205, H14 1.061
C2: C1 1.205, C3 1.462
C3: C2 1.462, C4 1.535, H15 1.090, H16 1.091
C4: C3 1.535, C5 1.505, H17 1.093, H18 1.088
C5: C4 1.505, N6 1.273, C8 1.496
N6: C5 1.273, C7 1.452
C7: N6 1.452, H19 1.088, H20 1.091, H21 1.092
C8: C5 1.496, C9 1.395, C13 1.395
C9: C8 1.395, C10 1.390, H22 1.083
C10: C9 1.390, C11 1.391, H23 1.081
C11: C10 1.391, C12 1.391, H24 1.081
C12: C11 1.391, C13 1.389, H25 1.081
C13: C8 1.395, C12 1.389, H26 1.083

Double bond: C5=N6
Triple bond: C1#C2
Aromatic bonds: C8:C9, C8:C13, C9:C10, C10:C11, C11:C12, C12:C13

C5=N6 Z: C8 and C7 on the same side

SMILES: C#CCC/C(=N/C)c1ccccc1

---

{"atoms": ["C", "C", "C", "C", "C", "C", "C", "C", "C", "C", "C", "C", "O", "H", "H", "H", "H", "H", "H", "H", "H", "H", "H", "H", "H", "H", "H", "H", "H"],
 "positions": [[1.357, -5.202, -2.995], [1.407, -4.261, -2.055], [0.202, -3.696, -1.357], [0.056, -2.227, -1.619], [0.147, -1.276, -0.677], [0.025, 0.136, -0.978], [0.121, 1.159, -0.101], [0.367, 1.029, 1.322], [0.469, 2.043, 2.199], [0.329, 3.507, 1.897], [-1.008, 3.998, 2.433], [-2.211, 3.732, 1.564], [-1.091, 4.548, 3.506], [0.414, -5.632, -3.309], [2.254, -5.569, -3.473], [2.365, -3.845, -1.765], [0.285, -3.859, -0.28], [-0.687, -4.228, -1.702], [-0.108, -1.933, -2.651], [0.318, -1.579, 0.349], [-0.157, 0.38, -2.018], [0.006, 2.159, -0.497], [0.481, 0.027, 1.716], [0.64, 1.803, 3.242], [0.389, 3.698, 0.827], [1.111, 4.069, 2.404], [-2.199, 2.703, 1.207], [-3.122, 3.934, 2.116], [-2.164, 4.382, 0.689]]}

Bonds of each atom but hydrogen, with their lengths:
C1: C2 1.331, H14 1.083, H15 1.081
C2: C1 1.331, C3 1.503, H16 1.084
C3: C2 1.503, C4 1.499, H17 1.092, H18 1.092
C4: C3 1.499, C5 1.342, H19 1.086
C5: C4 1.342, C6 1.449, H20 1.083
C6: C5 1.449, C7 1.351, H21 1.084
C7: C6 1.351, C8 1.450, H22 1.082
C8: C7 1.450, C9 1.345, H23 1.083
C9: C8 1.345, C10 1.501, H24 1.084
C10: C9 1.501, C11 1.522, H25 1.089, H26 1.088
C11: C10 1.522, C12 1.508, O13 1.209
C12: C11 1.508, H27 1.089, H28 1.084, H29 1.091
O13: C11 1.209

Double bonds: C1=C2, C4=C5, C6=C7, C8=C9, C11=O13

C4=C5 E: C3 and C6 on opposite sides
C6=C7 Z: C5 and C8 on the same side
C8=C9 Z: C7 and C10 on the same side

SMILES: C=CC/C=C/C=C\C=C/CC(C)=O

---

{"atoms": ["C", "P", "C", "C", "C", "O", "N", "C", "Si", "C", "C", "C", "H", "H", "H", "H", "H", "H", "H", "H", "H", "H", "H", "H", "H", "H", "H", "H", "H", "H", "H", "H"],
 "positions": [[1.167, 1.17, -2.701], [-0.611, 1.087, -2.263], [-1.296, 2.19, -3.561], [-0.623, 2.29, -0.851], [0.073, 1.692, 0.349], [1.265, 1.865, 0.559], [-0.709, 0.926, 1.146], [-0.147, 0.131, 2.234], [0.206, -1.656, 1.729], [1.053, -2.507, 3.16], [-1.419, -2.496, 1.341], [1.286, -1.65, 0.211], [1.344, 0.573, -3.595], [1.76, 0.759, -1.884], [1.488, 2.197, -2.881], [-2.349, 2.386, -3.365], [-0.758, 3.138, -3.61], [-1.222, 1.691, -4.527], [-1.666, 2.522, -0.625], [-0.103, 3.207, -1.126], [-1.642, 0.724, 0.83], [0.782, 0.621, 2.525], [-0.821, 0.178, 3.093], [1.999, -2.021, 3.401], [1.266, -3.55, 2.921], [0.431, -2.493, 4.057], [-1.934, -1.992, 0.522], [-1.258, -3.531, 1.034], [-2.083, -2.507, 2.207], [0.743, -1.238, -0.642], [1.595, -2.663, -0.051], [2.179, -1.044, 0.365]]}

Bonds of each atom but hydrogen, with their lengths:
C1: P2 1.833, H13 1.089, H14 1.090, H15 1.091
P2: C1 1.833, C3 1.836, C4 1.855
C3: P2 1.836, H16 1.089, H17 1.091, H18 1.090
C4: P2 1.855, C5 1.511, H19 1.092, H20 1.089
C5: C4 1.511, O6 1.223, N7 1.354
O6: C5 1.223
N7: C5 1.354, C8 1.460, H21 1.006
C8: N7 1.460, Si9 1.890, H22 1.090, H23 1.093
Si9: C8 1.890, C10 1.868, C11 1.870, C12 1.863
C10: Si9 1.868, H24 1.091, H25 1.091, H26 1.092
C11: Si9 1.870, H27 1.091, H28 1.092, H29 1.091
C12: Si9 1.863, H30 1.092, H31 1.091, H32 1.090

Double bond: C5=O6

SMILES: CP(C)CC(=O)NC[Si](C)(C)C

---

{"atoms": ["C", "O", "C", "C", "C", "Br", "C", "N", "O", "H", "H", "H", "H", "H", "H", "H", "H", "H", "H"],
 "positions": [[-0.212, -3.104, 0.697], [-0.32, -1.868, 0.029], [-0.791, -0.854, 0.886], [-0.784, 0.452, 0.123], [0.572, 0.787, -0.479], [1.917, 1.003, 0.932], [0.447, 1.989, -1.407], [0.995, 3.162, -1.028], [-0.192, 1.846, -2.431], [-1.184, -3.437, 1.071], [0.164, -3.828, -0.019], [0.483, -3.032, 1.539], [-1.809, -1.08, 1.222], [-0.15, -0.787, 1.772], [-1.48, 0.388, -0.715], [-1.112, 1.26, 0.779], [0.931, -0.049, -1.07], [0.921, 3.934, -1.665], [1.602, 3.22, -0.233]]}

Bonds of each atom but hydrogen, with their lengths:
C1: O2 1.409, H10 1.093, H11 1.085, H12 1.094
O2: C1 1.409, C3 1.409
C3: O2 1.409, C4 1.513, H13 1.096, H14 1.096
C4: C3 1.513, C5 1.521, H15 1.091, H16 1.091
C5: C4 1.521, Br6 1.961, C7 1.524, H17 1.085
Br6: C5 1.961
C7: C5 1.524, N8 1.349, O9 1.215
N8: C7 1.349, H18 1.004, H19 1.002
O9: C7 1.215

Double bond: C7=O9

C5 [C@H]: H17, Br6, C7 anticlockwise seen from C4

SMILES: COCC[C@H](Br)C(N)=O

---

{"atoms": ["C", "C", "C", "C", "C", "C", "C", "C", "C", "C", "C", "C", "H", "H", "H", "H", "H", "H", "H", "H", "H", "H", "H", "H", "H", "H"],
 "positions": [[0.793, -0.135, -0.227], [-0.531, -0.251, -0.381], [-1.19, -1.001, -1.48], [-2.251, -2.073, -1.117], [-3.074, -1.619, -2.34], [-2.296, -0.287, -2.302], [1.481, 0.599, 0.841], [2.845, 0.376, 1.05], [3.535, 1.038, 2.059], [2.872, 1.945, 2.876], [1.516, 2.186, 2.672], [0.829, 1.525, 1.664], [1.44, -0.641, -0.938], [-1.2, 0.219, 0.334], [-0.443, -1.427, -2.151], [-1.922, -3.109, -1.066], [-2.752, -1.811, -0.184], [-4.155, -1.579, -2.24], [-2.821, -2.2, -3.226], [-2.004, 0.177, -3.242], [-2.808, 0.451, -1.684], [3.365, -0.332, 0.417], [4.59, 0.848, 2.204], [3.405, 2.464, 3.659], [0.994, 2.899, 3.295], [-0.218, 1.741, 1.505]]}

Bonds of each atom but hydrogen, with their lengths:
C1: C2 1.338, C7 1.467, H13 1.086
C2: C1 1.338, C3 1.485, H14 1.086
C3: C2 1.485, C4 1.551, C6 1.552, H15 1.091
C4: C3 1.551, C5 1.542, H16 1.088, H17 1.091
C5: C4 1.542, C6 1.543, H18 1.086, H19 1.089
C6: C3 1.552, C5 1.543, H20 1.088, H21 1.090
C7: C1 1.467, C8 1.398, C12 1.400
C8: C7 1.398, C9 1.390, H22 1.083
C9: C8 1.390, C10 1.389, H23 1.082
C10: C9 1.389, C11 1.392, H24 1.080
C11: C10 1.392, C12 1.387, H25 1.081
C12: C7 1.400, C11 1.387, H26 1.081

Double bond: C1=C2
Aromatic bonds: C7:C8, C7:C12, C8:C9, C9:C10, C10:C11, C11:C12

C1=C2 E: C7 and C3 on opposite sides

SMILES: C(=C\C1CCC1)/c1ccccc1

---

{"atoms": ["C", "C", "C", "N", "C", "C", "N", "H", "H", "H", "H", "H", "H", "H", "H", "H", "H"],
 "positions": [[0.693, -1.959, -0.877], [-0.297, -2.183, -0.017], [-1.138, -1.119, 0.635], [-0.842, 0.251, 0.27], [0.362, 0.787, 0.755], [0.881, 1.919, 0.27], [0.278, 2.597, -0.813], [1.247, -2.78, -1.31], [0.985, -0.956, -1.159], [-0.549, -3.204, 0.253], [-2.189, -1.315, 0.411], [-1.046, -1.203, 1.72], [-0.94, 0.404, -0.726], [0.833, 0.266, 1.576], [1.806, 2.314, 0.656], [0.644, 3.526, -0.939], [-0.727, 2.655, -0.707]]}

Bonds of each atom but hydrogen, with their lengths:
C1: C2 1.330, H8 1.081, H9 1.082
C2: C1 1.330, C3 1.505, H10 1.086
C3: C2 1.505, N4 1.448, H11 1.092, H12 1.092
N4: C3 1.448, C5 1.404, H13 1.012
C5: N4 1.404, C6 1.336, H14 1.080
C6: C5 1.336, N7 1.413, H15 1.077
N7: C6 1.413, H16 1.006, H17 1.012

Double bonds: C1=C2, C5=C6

C5=C6 Z: N4 and N7 on the same side

SMILES: C=CCN/C=C\N

---

{"atoms": ["C", "C", "N", "C", "S", "C", "O", "H", "H", "H", "H", "H", "H", "H", "H", "H"],
 "positions": [[0.909, 1.032, -2.003], [0.636, -0.419, -1.649], [-0.265, -0.482, -0.506], [0.15, -1.054, 0.536], [-0.877, -1.23, 2.009], [-1.508, 0.451, 1.999], [0.073, -1.364, 3.138], [-0.024, 1.553, -2.205], [1.542, 1.094, -2.886], [1.413, 1.538, -1.181], [1.571, -0.953, -1.451], [0.133, -0.913, -2.48], [1.128, -1.532, 0.669], [-2.217, 0.525, 2.819], [-1.99, 0.624, 1.042], [-0.671, 1.129, 2.149]]}

Bonds of each atom but hydrogen, with their lengths:
C1: C2 1.518, H8 1.088, H9 1.088, H10 1.089
C2: C1 1.518, N3 1.457, H11 1.095, H12 1.090
N3: C2 1.457, C4 1.259
C4: N3 1.259, S5 1.804, H13 1.097
S5: C4 1.804, C6 1.796, O7 1.482
C6: S5 1.796, H14 1.087, H15 1.085, H16 1.088
O7: S5 1.482

Double bonds: N3=C4, S5=O7

N3=C4 E: C2 and S5 on opposite sides

SMILES: CC/N=C/[S@](C)=O